**Effects of one substituent (calculated, gas phase)**

**Length of the C:C bond**

substituent: molecule, length of the C:C bond (Å)
acetamido: CC(=O)Nc1ncco1, 1.344
amino: Nc1ncco1, 1.345
hydroxymethyl: OCc1ncco1, 1.347
tert-butyl: CC(C)(C)c1ncco1, 1.347
cyclopropyl: c1coc(C2CC2)n1, 1.347
trifluoromethyl: FC(F)(F)c1ncco1, 1.350
cyano: N#Cc1ncco1, 1.352
nitro: O=[N+]([O-])c1ncco1, 1.353

**Length of the N:O bond**

substituent: molecule, length of the N:O bond (Å)
trifluoromethyl: COC(=O)c1cc(C(F)(F)F)no1, 1.374
2-furyl: COC(=O)c1cc(-c2ccco2)no1, 1.383
chloro: COC(=O)c1cc(Cl)no1, 1.385
H: COC(=O)c1ccno1, 1.385
aminomethyl: COC(=O)c1cc(CN)no1, 1.387
benzyl: COC(=O)c1cc(Cc2ccccc2)no1, 1.389
methylthio: COC(=O)c1cc(SC)no1, 1.395
amino: COC(=O)c1cc(N)no1, 1.395